Conformers (computed, isolated molecules, atoms numbered as in the SMILES, hydrogens last, ±0.4 kJ/mol)

COc1ccc(CCN=[N+]=[N-])cc1

{"conformer": "1", "shape": "C1-O2-C3-C4 -2°; C5-C6-C7-C8 95°; C6-C7-C8-N9 -64°; C7-C8-N9-N10 89°", "delta_e_kj_per_mol": 0.0}
{"conformer": "2", "shape": "C1-O2-C3-C4 -1°; C5-C6-C7-C8 79°; C6-C7-C8-N9 62°; C7-C8-N9-N10 -88°", "delta_e_kj_per_mol": 0.8}
{"conformer": "3", "shape": "C1-O2-C3-C4 -180°; C5-C6-C7-C8 81°; C6-C7-C8-N9 -178°; C7-C8-N9-N10 -70°", "delta_e_kj_per_mol": 2.5}
{"conformer": "4", "shape": "C1-O2-C3-C4 179°; C5-C6-C7-C8 88°; C6-C7-C8-N9 -180°; C7-C8-N9-N10 -179°", "delta_e_kj_per_mol": 3.7}
{"conformer": "5", "shape": "C1-O2-C3-C4 0°; C5-C6-C7-C8 88°; C6-C7-C8-N9 -68°; C7-C8-N9-N10 160°", "delta_e_kj_per_mol": 4.4}

CS[C@@H](C)N=[N+]=[N-]

{"conformer": "1", "shape": "C1-S2-C3-C4 175°; S2-C3-N5-N6 -61°", "delta_e_kj_per_mol": 0.0}
{"conformer": "2", "shape": "C1-S2-C3-C4 -59°; S2-C3-N5-N6 57°", "delta_e_kj_per_mol": 2.4}
{"conformer": "3", "shape": "C1-S2-C3-C4 177°; S2-C3-N5-N6 150°", "delta_e_kj_per_mol": 9.0}
{"conformer": "4", "shape": "C1-S2-C3-C4 78°; S2-C3-N5-N6 67°", "delta_e_kj_per_mol": 10.2}